Electron affinities of radicals, calculated (gas phase, 298.15 K, ±2 kJ/mol):

radical: anion, electron affinity (kJ/mol)
N#Cc1cccc([N]C(=O)CCl)c1: N#Cc1cccc([N-]C(=O)CCl)c1, 335
N#Cc1cccc(NC(=O)[CH]Cl)c1: N#Cc1cccc(NC(=O)[CH-]Cl)c1, 236
N#Cc1cccc([N]C(=O)CO)c1: N#Cc1cccc([N-]C(=O)CO)c1, 346
N#Cc1cccc(NC(=O)[CH]O)c1: N#Cc1cccc(NC(=O)[CH-]O)c1, 173
N#Cc1cccc([N]C(=O)CS)c1: N#Cc1cccc([N-]C(=O)CS)c1, 338
N#Cc1cccc(NC(=O)[CH]S)c1: N#Cc1cccc(NC(=O)[CH-]S)c1, 244
N#Cc1cccc(NC(=O)C[S])c1: N#Cc1cccc(NC(=O)C[S-])c1, 303
N#Cc1cccc([N]C(=O)C[N+](=O)[O-])c1: N#Cc1cccc([N-]C(=O)C[N+](=O)[O-])c1, 373
N#Cc1cccc([N]C(=O)Cc2ccccc2)c1: N#Cc1cccc([N-]C(=O)Cc2ccccc2)c1, 315
N#Cc1cccc(NC(=O)[CH]c2ccccc2)c1: N#Cc1cccc(NC(=O)[CH-]c2ccccc2)c1, 232
[NH]C(=O)CC(=O)Nc1cccc(Br)c1: [NH-]C(=O)CC(=O)Nc1cccc(Br)c1, 375
NC(=O)[CH]C(=O)Nc1cccc(Br)c1: NC(=O)[CH-]C(=O)Nc1cccc(Br)c1, 292
NC(=O)CC(=O)[N]c1cccc(Br)c1: NC(=O)CC(=O)[N-]c1cccc(Br)c1, 332